Distorted molecules: computed positions (Å), displacements from the relaxed shape (Å), forces (kcal/mol/Å, ±0.2) and work on the way back, half of force times distance (kcal/mol); atoms in the order of the SMILES, hydrogens last

COCCOC(=O)OCc1ccc(C)cc1

32
positions, displacements, forces, work
C 1.937 1.351 0.525 0.131 0.051 0.004 -119.7 -26.1 -41.4 8.6
O 2.321 1.237 1.850 -0.067 -0.019 0.038 79.0 83.5 -70.8 4.8
C 1.934 0.328 2.672 0.141 0.015 -0.003 -194.7 -28.0 67.1 14.0
C 2.333 -1.081 2.636 -0.080 -0.016 0.054 77.2 54.9 -90.8 6.0
O 2.066 -1.611 1.325 -0.191 0.041 0.046 143.1 33.3 -1.1 13.0
C 0.948 -1.967 0.930 -0.072 0.079 -0.058 -42.7 -49.6 11.7 0.8
O 0.055 -1.961 1.742 -0.029 0.100 -0.004 -58.6 -11.5 -15.3 -0.3
O 1.026 -2.488 -0.318 0.030 -0.074 -0.025 -57.4 37.5 19.9 2.5
C -0.553 -2.494 -0.792 -0.219 0.060 0.049 152.0 -131.8 -87.9 22.8
C -1.038 -1.246 -0.948 -0.119 -0.043 0.173 103.8 95.9 -172.8 23.2
C -0.429 -0.384 -2.157 0.020 0.066 0.040 -213.4 83.4 201.2 -4.6
C -0.902 0.990 -2.246 0.035 0.163 0.187 241.9 -128.0 -281.4 32.5
C -1.830 1.439 -1.617 0.082 0.054 -0.014 -222.3 83.6 225.8 8.4
C -2.610 2.827 -1.824 -0.143 0.075 0.061 175.7 -93.6 -50.3 17.6
C -2.234 0.612 -0.462 0.143 -0.018 0.066 -18.3 62.6 -26.1 2.7
C -1.795 -0.648 -0.098 0.090 0.001 0.187 -105.7 68.6 48.6 0.2
H 0.649 1.439 0.472 -0.066 0.071 -0.114 68.3 1.1 12.4 2.9
H 1.953 0.372 -0.065 -0.117 -0.055 0.011 24.7 35.3 12.6 2.3
H 2.232 2.300 -0.018 0.043 0.107 -0.054 9.7 -33.4 25.0 2.3
H 1.892 0.825 3.665 -0.064 0.155 -0.029 12.9 -22.8 -4.5 2.1
H 0.584 0.139 2.497 -0.132 -0.115 -0.005 72.6 18.7 10.0 5.9
H 1.927 -1.628 3.362 -0.050 0.094 0.028 -35.4 -50.2 66.2 0.5
H 3.428 -1.008 2.611 -0.061 -0.005 -0.105 -0.8 -22.7 9.7 0.4
H -0.850 -3.106 -0.046 0.101 0.017 0.104 -45.1 -39.5 46.7 0.2
H -0.212 -3.152 -1.752 -0.032 -0.032 0.003 -39.4 39.3 44.6 -0.1
H 0.253 -0.827 -2.582 -0.059 0.038 0.264 157.6 -90.6 -115.6 21.6
H -0.626 1.511 -3.485 -0.064 0.111 -0.214 -8.2 -26.3 90.2 10.8
H -3.252 2.493 -2.478 0.019 -0.204 0.143 -91.3 -12.5 -82.1 5.5
H -2.914 3.227 -1.010 -0.040 0.022 -0.027 -53.2 54.2 123.5 0.0
H -1.782 3.375 -2.239 -0.081 -0.038 0.046 -7.6 20.4 -13.5 0.4
H -3.038 1.146 -0.010 0.087 0.097 -0.142 -11.4 -8.5 27.4 2.9
H -2.329 -1.196 0.661 -0.094 0.018 0.093 6.8 2.6 11.1 -0.2

Sum of the work: 209.7 kcal/mol. Energy above the relaxed shape: 220.8 kcal/mol

C=C(C)[C@@H]1C[C@@H]1/C=C/c1ccc([N+](=O)[O-])cc1

32
positions, displacements, forces, work
C 1.822 3.338 -0.380 -0.070 -0.054 0.012 -22.7 77.3 40.2 1.1
C 2.305 2.268 -0.881 -0.044 0.026 0.013 64.8 -98.4 -7.7 2.8
C 3.341 1.333 -0.085 0.029 -0.033 0.064 -8.5 57.8 -48.3 2.6
C 1.926 1.722 -2.185 -0.015 -0.003 0.041 -0.4 -11.9 -75.8 1.5
C 0.616 2.096 -2.933 -0.029 0.011 -0.064 33.3 -52.6 147.3 5.5
C 0.846 0.632 -2.322 0.014 -0.051 0.009 -5.3 56.8 19.3 1.4
C 0.134 0.239 -1.066 0.031 -0.040 0.059 1.8 -13.3 -36.3 0.8
C -0.328 -1.013 -0.892 0.055 -0.059 0.033 -15.4 -23.3 -14.5 0.0
C -1.087 -1.501 0.286 0.029 -0.096 0.027 10.3 45.9 -8.9 2.2
C -1.762 -2.718 0.252 -0.007 -0.069 0.028 6.5 -7.8 -28.4 0.2
C -2.540 -3.133 1.289 -0.066 -0.008 -0.022 43.3 47.7 7.5 1.7
C -2.473 -2.321 2.422 0.073 0.018 -0.026 -78.4 -97.2 33.8 4.2
N -3.262 -2.811 3.630 0.035 0.019 0.025 14.1 -35.0 -85.0 1.1
O -3.347 -2.155 4.566 -0.009 -0.037 -0.034 14.3 118.3 115.3 4.2
O -3.829 -3.854 3.595 0.011 0.067 0.087 -22.6 -80.2 -41.1 4.6
C -1.921 -1.161 2.567 -0.003 -0.059 0.039 75.3 109.1 -73.4 4.8
C -1.231 -0.648 1.369 -0.025 -0.004 -0.065 -18.5 -45.9 56.6 1.5
H 1.159 3.987 -0.930 -0.046 -0.030 0.016 -4.8 -0.4 -1.8 -0.1
H 2.128 3.704 0.597 -0.079 -0.033 0.014 -1.2 -2.7 -2.7 -0.1
H 3.577 1.864 0.836 -0.032 0.050 0.038 2.5 -13.5 2.0 0.3
H 4.252 1.149 -0.709 0.044 -0.038 0.035 -15.1 10.4 12.6 0.3
H 2.867 0.396 -0.008 0.008 0.004 -0.057 -12.3 -26.9 17.1 0.6
H 2.757 1.595 -2.958 -0.013 0.060 -0.060 -19.8 0.4 33.9 0.9
H 0.038 2.744 -2.315 0.066 0.020 0.001 -18.4 5.6 -3.3 0.6
H 0.663 2.202 -3.908 0.044 -0.008 0.032 1.3 12.3 -101.8 1.6
H 1.026 -0.121 -3.045 0.038 -0.021 0.017 2.5 -14.9 -9.6 -0.1
H -0.039 1.030 -0.357 -0.004 -0.018 0.017 2.8 0.3 6.6 0.0
H -0.318 -1.766 -1.734 -0.068 -0.068 -0.029 10.7 22.9 19.8 1.4
H -1.641 -3.296 -0.663 0.049 -0.046 0.010 -5.9 -2.2 6.0 0.1
H -3.041 -4.020 1.275 -0.068 0.061 -0.014 -30.9 -48.5 4.0 0.5
H -1.951 -0.515 3.406 0.039 0.012 -0.032 -5.8 -1.1 18.7 0.4
H -0.707 0.277 1.447 -0.004 -0.033 -0.053 2.5 10.9 -2.1 0.1

Sum of the work: 46.5 kcal/mol. Energy above the relaxed shape: 45.5 kcal/mol

CC(=O)OCC(=O)NCCF

21
positions, displacements, forces, work
C -0.130 0.797 3.556 0.018 0.020 0.029 -39.1 -27.3 -34.8 1.1
C 0.287 1.495 2.312 -0.022 -0.069 -0.026 32.9 115.8 12.5 4.5
O 0.610 2.728 2.367 -0.070 0.022 0.025 -23.7 -95.9 -17.5 0.4
O 0.296 0.798 1.153 0.046 -0.018 -0.058 -19.8 -9.9 65.2 2.3
C 0.636 1.524 0.044 -0.017 0.030 0.026 59.6 -65.4 -58.2 2.2
C 0.581 0.556 -1.230 -0.029 0.008 -0.069 12.3 61.6 69.8 2.3
O 0.859 1.081 -2.267 0.003 0.111 0.011 5.3 2.6 -51.5 0.1
N 0.300 -0.691 -0.973 -0.022 0.051 -0.082 -15.5 -95.8 61.0 4.8
C 0.247 -1.761 -2.033 0.042 -0.051 -0.076 -48.1 80.5 44.1 4.7
C -1.145 -1.774 -2.528 0.047 0.005 -0.010 -60.7 -17.4 -0.6 1.5
F -2.112 -2.258 -1.515 -0.053 -0.027 0.014 42.6 8.1 -25.1 1.4
H -0.116 1.428 4.417 -0.072 0.048 -0.003 10.1 7.7 6.0 0.2
H -1.195 0.507 3.373 -0.007 0.020 -0.019 15.4 1.6 6.3 0.1
H 0.407 -0.132 3.642 -0.034 0.001 0.025 6.4 -6.0 9.0 0.0
H 0.039 2.307 -0.189 0.047 -0.028 -0.007 -47.7 55.3 -5.8 1.9
H 1.666 1.880 0.098 0.000 0.002 -0.026 -1.4 -0.2 0.9 0.0
H 0.070 -0.988 0.060 0.038 -0.009 0.020 15.2 25.5 -70.4 0.5
H 0.896 -1.433 -2.781 0.005 -0.013 -0.030 25.1 2.8 -30.8 -0.5
H 0.442 -2.687 -1.631 -0.055 0.001 -0.054 22.8 -45.1 22.4 1.3
H -1.582 -0.801 -2.761 -0.050 -0.007 0.074 13.6 -2.4 -5.3 0.5
H -1.230 -2.469 -3.370 0.014 0.008 -0.018 -5.2 3.8 2.9 0.0

Sum of the work: 29.5 kcal/mol. Energy above the relaxed shape: 30.2 kcal/mol

CC#CCSSC[Si](C)(C)C

27
positions, displacements, forces, work
C -2.869 -1.433 -0.589 0.028 0.032 0.032 -26.3 -41.9 -108.1 2.8
C -1.705 -2.291 -0.688 -0.046 -0.053 -0.047 52.8 -15.7 1.3 0.8
C -0.672 -2.953 -0.641 -0.041 -0.084 0.007 -17.8 22.2 9.9 0.5
C 0.611 -3.674 -0.566 -0.017 -0.079 0.095 42.8 93.8 -84.4 8.1
S 1.940 -3.059 0.635 0.136 -0.004 0.006 -29.1 -6.2 -5.6 2.0
S 2.089 -1.117 0.129 -0.029 -0.009 -0.016 -9.1 19.9 6.0 0.0
C 0.776 -0.164 1.129 -0.085 0.037 0.049 -4.7 -29.5 -69.7 2.1
Si 0.508 1.538 0.349 -0.110 0.014 -0.004 58.1 -38.3 5.4 3.5
C -0.500 2.482 1.483 0.077 0.050 0.016 -59.5 -64.0 67.8 3.3
C 2.240 2.211 0.307 -0.015 -0.205 0.016 -228.6 215.6 193.5 18.8
C -0.096 1.418 -1.373 -0.001 0.063 -0.011 13.6 -315.8 113.6 10.6
H -3.667 -2.088 -0.361 0.077 0.005 -0.008 -26.3 -14.5 12.7 1.1
H -2.807 -0.756 0.155 0.026 -0.099 0.047 8.7 58.6 49.5 1.6
H -3.247 -1.006 -1.626 -0.154 0.018 -0.029 28.9 -9.4 47.8 3.0
H 0.445 -4.664 -0.414 -0.026 -0.007 0.046 -2.1 -68.3 12.1 -0.5
H 1.172 -3.488 -1.683 0.053 0.012 -0.055 -36.4 -18.6 68.1 2.9
H -0.060 -0.842 1.094 0.020 -0.096 0.095 -14.7 -2.6 -3.2 0.2
H 1.107 -0.172 2.096 -0.048 -0.017 -0.033 22.8 9.0 57.9 1.6
H -0.689 3.401 1.045 0.085 -0.034 -0.043 -9.1 52.0 -3.8 1.2
H -1.538 1.918 1.505 -0.007 0.011 -0.028 38.8 25.2 -3.5 -0.1
H -0.214 2.450 2.607 -0.035 -0.079 0.129 -2.6 12.3 -48.2 3.5
H 1.998 3.383 -0.099 -0.140 -0.035 0.027 12.7 -62.5 15.4 -0.4
H 2.811 1.909 -0.281 -0.160 0.031 0.050 213.8 -118.5 -206.4 24.1
H 2.640 2.528 1.285 -0.048 0.012 -0.003 2.0 -18.9 -7.4 0.2
H 0.618 0.837 -2.063 0.037 0.043 -0.054 -19.7 8.9 31.9 1.0
H -0.181 2.175 -1.799 0.082 -0.159 0.015 -42.2 285.7 -149.0 25.6
H -1.089 0.827 -1.381 -0.041 0.003 -0.040 32.9 21.5 -3.5 0.6

Sum of the work: 118.1 kcal/mol. Energy above the relaxed shape: 110.0 kcal/mol